Interaction energies, calculated (isolated molecules, molecules kept rigid in the shapes that they have in contact, zero with the same shapes far apart, ±0.1 kcal/mol):

**CCC[S@@](C)=O and chlorobenzene, Clc1ccccc1, S···C**

distance (Å)	energy (kcal/mol)
3.42	-2.7
3.62	-4.6
3.82	-5.0
4.02	-4.8
4.22	-4.2
4.52	-3.4
4.82	-2.6
5.32	-1.7
5.82	-1.1
6.82	-0.5
7.82	-0.3
9.82	-0.1

**O=C(C[SiH3])CCl and formamide, NC=O, Si···O**

distance (Å)	energy (kcal/mol)
2.79	-7.7
2.99	-10.6
3.19	-11.3
3.39	-10.9
3.59	-9.9
3.89	-8.2
4.19	-6.6
4.69	-4.5
5.19	-3.1
6.19	-1.5
7.19	-0.8
9.19	-0.3

**furan, c1ccoc1 and toluene, Cc1ccccc1, C···C**

distance (Å)	energy (kcal/mol)
3.04	-1.6
3.24	-3.1
3.44	-3.4
3.64	-3.2
3.84	-2.9
4.14	-2.2
4.44	-1.6
4.94	-1.0
5.44	-0.6
6.44	-0.2
7.44	-0.1
9.44	0.0

**CSCS and dimethyl sulfide, CSC, S···S**

distance (Å)	energy (kcal/mol)
3.42	-2.8
3.62	-4.5
3.82	-4.9
4.02	-4.7
4.22	-4.2
4.52	-3.3
4.82	-2.5
5.32	-1.6
5.82	-1.0
6.82	-0.4
7.82	-0.2
9.82	-0.1

**water, O and urea, NC(N)=O, H···O**

distance (Å)	energy (kcal/mol)
1.46	-3.7
1.66	-9.2
1.86	-10.4
2.06	-9.8
2.26	-8.5
2.56	-6.4
2.86	-4.6
3.36	-2.7
3.86	-1.7
4.86	-0.7
5.86	-0.4
7.86	-0.2

**ethane, CC and uracil, O=c1cc[nH]c(=O)[nH]1, C···C**

distance (Å)	energy (kcal/mol)
3.10	-1.1
3.30	-2.4
3.50	-2.7
3.70	-2.5
3.90	-2.1
4.20	-1.6
4.50	-1.2
5.00	-0.6
5.50	-0.4
6.50	-0.1
7.50	-0.1
9.50	0.0